Electron affinities of radicals, computed (gas phase, 298.15 K, machine-learned potential, ±1.9 kJ/mol)

radical: anion, electron affinity (kJ/mol)
[O]CCOCC(F)(F)F: [O-]CCOCC(F)(F)F, 235
[O]CCOCCO: [O-]CCOCCO, 209